# Vibrations (calculated, gas phase, harmonic)

## COC(=O)[C@H]1CC[C@@H](CN)C[C@H]1Cl, C9H16ClNO2

Harmonic vibrations (cm^-1): 27, 52, 101, 108, 147, 160, 175, 179, 216, 234, 254, 288, 336, 347, 363, 404, 444, 476, 515, 537, 752, 768, 783, 820, 849, 867, 896, 916, 944, 966, 972, 1030, 1062, 1072, 1107, 1118, 1137, 1145, 1175, 1186, 1204, 1211, 1233, 1242, 1261, 1282, 1301, 1321, 1340, 1349, 1375, 1384, 1398, 1403, 1433, 1435, 1481, 1487, 1495, 1496, 1500, 1507, 1513, 1665, 1786, 2975, 3011, 3030, 3039, 3054, 3066, 3069, 3076, 3079, 3091, 3097, 3110, 3149, 3182, 3511, 3593
Zero-point energy: 157.5 kcal/mol
Entropy at 298.15 K (vibrations below 60 cm^-1 counted as 60): 487.4 J/(mol K)
Rotational constants (GHz): 1.041, 0.454, 0.380

## COC(=O)[C@H]1CC[C@@H](CN)C[C@@H]1Cl, C9H16ClNO2

Harmonic vibrations (cm^-1): 30, 56, 97, 117, 143, 152, 157, 175, 210, 229, 272, 282, 325, 350, 376, 434, 462, 492, 511, 642, 668, 726, 783, 810, 848, 865, 900, 912, 931, 973, 989, 1028, 1048, 1065, 1079, 1109, 1131, 1154, 1162, 1186, 1192, 1215, 1230, 1234, 1267, 1294, 1302, 1322, 1336, 1349, 1365, 1386, 1392, 1401, 1416, 1432, 1479, 1484, 1496, 1497, 1504, 1509, 1517, 1659, 1782, 2977, 2996, 3011, 3040, 3055, 3056, 3064, 3066, 3091, 3105, 3114, 3126, 3148, 3182, 3502, 3588
Zero-point energy: 157.3 kcal/mol
Entropy at 298.15 K (vibrations below 60 cm^-1 counted as 60): 488.4 J/(mol K)
Rotational constants (GHz): 0.843, 0.494, 0.374